Bond strengths, computed (isolated molecules, 298.15 K, from a machine-learned potential, ±0.5 kcal/mol)

**CSc1cc(O)[nH]n1**

bond: radicals formed; bond dissociation enthalpy (kcal/mol)
C-S: methyl radical ([CH3]) + Oc1cc([S])n[nH]1; 68.2
C-S: C[S] + Oc1c[c]n[nH]1; 91.1
C-O: CSc1c[c][nH]n1 + hydroxyl radical ([OH]); 115.9
C-H: [CH2]Sc1cc(O)[nH]n1 + hydrogen atom ([H]); 94.9
C-H: CSc1[c]c(O)[nH]n1 + hydrogen atom ([H]); 121.6
O-H: CSc1cc([O])[nH]n1 + hydrogen atom ([H]); 76.6
N-H: CSC1=N[N]C(O)=C1 + hydrogen atom ([H]); 89.2

**CSc1cc(S(C)=O)[nH]n1**

C-S: methyl radical ([CH3]) + CS(=O)c1cc([S])n[nH]1; 69.0
C-S: C[S] + CS(=O)c1c[c]n[nH]1; 91.7
C-S: CSc1c[c][nH]n1 + C[S]=O; 70.9
C-S: CSc1cc([S]=O)[nH]n1 + methyl radical ([CH3]); 51.6
C-H: [CH2]Sc1cc(S(C)=O)[nH]n1 + hydrogen atom ([H]); 95.2
C-H: CSc1[c]c(S(C)=O)[nH]n1 + hydrogen atom ([H]); 121.5
C-H: [CH2]S(=O)c1cc(SC)n[nH]1 + hydrogen atom ([H]); 103.3
N-H: CSC1=N[N]C(S(C)=O)=C1 + hydrogen atom ([H]); 95.8

**CSc1cc(SC)[nH]n1**

C-S: methyl radical ([CH3]) + CSc1cc([S])n[nH]1; 68.5
C-S: C[S] + CSc1c[c]n[nH]1; 91.1
C-S: CSc1c[c][nH]n1 + C[S]; 92.8
C-S: CSc1cc([S])[nH]n1 + methyl radical ([CH3]); 63.1
C-H: [CH2]Sc1cc(SC)[nH]n1 + hydrogen atom ([H]); 94.9
C-H: CSc1[c]c(SC)[nH]n1 + hydrogen atom ([H]); 121.5
C-H: [CH2]Sc1cc(SC)n[nH]1 + hydrogen atom ([H]); 95.5
N-H: CSC1=CC(SC)=N[N]1 + hydrogen atom ([H]); 92.1